**Reaction energies (computed, gas phase, 298.15 K, ±0.8 kcal/mol)**

| reaction | type | reaction enthalpy (kcal/mol) | Gibbs energy of reaction (kcal/mol) |
| --- | --- | --- | --- |
| CC(=O)Oc1cccc(C=CCC(N)=O)c1 + O = CC(=O)Oc1cccc(C(O)CCC(N)=O)c1 | addition of water to the C=C bond | -10.1 | 1.9 |
| CC(=O)Oc1cccc(C=CCC(N)=O)c1 + BrBr = CC(=O)Oc1cccc(C(Br)C(Br)CC(N)=O)c1 | addition of bromine to the C=C bond | -23.8 | -12.4 |
| O=C(O)C1NC1CF + CO = COC(=O)C1NC1CF + O | esterification with methanol | -5.3 | -4.1 |
| O=C(O)C1NC1CF + CN = CNC(=O)C1NC1CF + O | condensation of the acid with methylamine | -8.1 | -7.7 |
| CC(CCF)OC(=O)Cc1ccco1 + ClCl = CC(CCF)OC(=O)Cc1cc(Cl)co1 + Cl | chlorination of the aromatic ring | -25.4 | -24.6 |
| CC(CCF)OC(=O)Cc1ccco1 + O[N+](=O)[O-] = CC(CCF)OC(=O)Cc1cc([N+](=O)[O-])co1 + O | nitration of the aromatic ring with nitric acid | -26.8 | -25.0 |
| CS(=O)(=O)CC=CC(=O)CC(F)(F)F + C=CC=C = CS(=O)(=O)CC1CC=CCC1C(=O)CC(F)(F)F | Diels-Alder reaction with 1,3-butadiene | -40.9 | -25.2 |
| CS(=O)(=O)CC=CC(=O)CC(F)(F)F + Cl = CS(=O)(=O)CC(Cl)CC(=O)CC(F)(F)F | addition of hydrogen chloride to the C=C bond | -14.5 | -2.9 |
| O=[N+]([O-])C=Cc1ccncc1 + Br = O=[N+]([O-])CC(Br)c1ccncc1 | addition of hydrogen bromide to the C=C bond | -13.8 | -2.9 |
| O=[N+]([O-])C=Cc1ccncc1 + ClCl = O=[N+]([O-])C=Cc1ccncc1Cl + Cl | chlorination of the aromatic ring | -27.4 | -26.8 |